# Calculated conformers (gas phase, atoms numbered as in the SMILES, hydrogens last, from a machine-learned potential, ±0.4 kJ/mol)

## CC#C[C@@H](CCC)C(=O)O

conformer  shape                                                                       energy above the lowest (kJ/mol)
1          C3-C4-C5-C6 -173°; C4-C5-C6-C7 180°; C3-C4-C8-O9 -95°; C4-C8-O10-H22 -177°  0.0
2          C3-C4-C5-C6 -64°; C4-C5-C6-C7 179°; C3-C4-C8-O9 -104°; C4-C8-O10-H22 -178°  0.6
3          C3-C4-C5-C6 -178°; C4-C5-C6-C7 180°; C3-C4-C8-O9 116°; C4-C8-O10-H22 180°   1.3
4          C3-C4-C5-C6 178°; C4-C5-C6-C7 60°; C3-C4-C8-O9 122°; C4-C8-O10-H22 -179°    2.2
5          C3-C4-C5-C6 -59°; C4-C5-C6-C7 -62°; C3-C4-C8-O9 130°; C4-C8-O10-H22 -178°   2.5

## CC#C[C@@H](CCN)C(=O)O

conformer  shape                                                                                                                       energy above the lowest (kJ/mol)
1          C3-C4-C5-C6 79°; C4-C5-C6-N7 -45°; C5-C6-N7-H19 -52°; C3-C4-C8-O9 128°; C4-C8-O10-H21 -9°; hydrogen bond O10-H···N7 1.82 Å  0.0
2          C3-C4-C5-C6 -172°; C4-C5-C6-N7 60°; C5-C6-N7-H19 72°; C3-C4-C8-O9 -104°; C4-C8-O10-H21 -178°                                2.5
3          C3-C4-C5-C6 -65°; C4-C5-C6-N7 -63°; C5-C6-N7-H19 169°; C3-C4-C8-O9 -20°; C4-C8-O10-H21 178°                                 4.8
4          C3-C4-C5-C6 -55°; C4-C5-C6-N7 -56°; C5-C6-N7-H19 81°; C3-C4-C8-O9 -28°; C4-C8-O10-H21 176°                                  6.4
5          C3-C4-C5-C6 176°; C4-C5-C6-N7 55°; C5-C6-N7-H19 52°; C3-C4-C8-O9 132°; C4-C8-O10-H21 -178°                                  6.4

## CC#C[C@@H](CCl)C(=O)O

conformer  shape                                                     energy above the lowest (kJ/mol)
1          C3-C4-C5-Cl6 -172°; C3-C4-C7-O8 -88°; C4-C7-O9-H16 -178°  0.0
2          C3-C4-C5-Cl6 -66°; C3-C4-C7-O8 -109°; C4-C7-O9-H16 -178°  3.7
3          C3-C4-C5-Cl6 66°; C3-C4-C7-O8 1°; C4-C7-O9-H16 180°       6.8
4          C3-C4-C5-Cl6 61°; C3-C4-C7-O8 179°; C4-C7-O9-H16 -3°      7.4
5          C3-C4-C5-Cl6 -66°; C3-C4-C7-O8 110°; C4-C7-O9-H16 179°    7.5

## CC#C[C@@H](C[S@](C)=O)C(=O)O

conformer  shape                                                                                                     energy above the lowest (kJ/mol)
1          C3-C4-C5-S6 -137°; C4-C5-S6-C7 72°; C3-C4-C9-O10 -9°; C4-C9-O11-H21 -1°; hydrogen bond O11-H···O8 1.72 Å  0.0
2          C3-C4-C5-S6 -167°; C4-C5-S6-C7 176°; C3-C4-C9-O10 -104°; C4-C9-O11-H21 -178°                              0.7
3          C3-C4-C5-S6 -168°; C4-C5-S6-C7 175°; C3-C4-C9-O10 -102°; C4-C9-O11-H21 -178°                              0.7
4          C3-C4-C5-S6 -93°; C4-C5-S6-C7 71°; C3-C4-C9-O10 -123°; C4-C9-O11-H21 179°                                 2.8
5          C3-C4-C5-S6 68°; C4-C5-S6-C7 93°; C3-C4-C9-O10 134°; C4-C9-O11-H21 -12°; hydrogen bond O11-H···O8 1.73 Å  5.8

## CC#C[C@@H](C[Si](C)(C)C)C(=O)O

conformer  shape                                                                             energy above the lowest (kJ/mol)
1          C3-C4-C5-Si6 -60°; C4-C5-Si6-C7 -156°; C3-C4-C10-O11 -28°; C4-C10-O12-H28 176°    0.0
2          C3-C4-C5-Si6 -164°; C4-C5-Si6-C7 -171°; C3-C4-C10-O11 -93°; C4-C10-O12-H28 -177°  1.0
3          C3-C4-C5-Si6 68°; C4-C5-Si6-C7 67°; C3-C4-C10-O11 -13°; C4-C10-O12-H28 178°       2.1
4          C3-C4-C5-Si6 56°; C4-C5-Si6-C7 39°; C3-C4-C10-O11 4°; C4-C10-O12-H28 -178°        3.3
5          C3-C4-C5-Si6 -65°; C4-C5-Si6-C7 -164°; C3-C4-C10-O11 173°; C4-C10-O12-H28 3°      3.8

## CC#CCC(C(=O)O)C(=O)O

conformer  shape                                                                                                                       energy above the lowest (kJ/mol)
1          C3-C4-C5-C6 -59°; C4-C5-C6-O7 117°; C5-C6-O8-H18 179°; C4-C5-C9-O10 60°; C5-C9-O11-H19 0°; hydrogen bond O11-H···O7 1.74 Å  0.0
2          C3-C4-C5-C6 -58°; C4-C5-C6-O7 119°; C5-C6-O8-H18 179°; C4-C5-C9-O10 -9°; C5-C9-O11-H19 180°                                 2.6
3          C3-C4-C5-C6 60°; C4-C5-C6-O7 74°; C5-C6-O8-H18 178°; C4-C5-C9-O10 89°; C5-C9-O11-H19 -8°; hydrogen bond O11-H···O7 1.82 Å   4.3
4          C3-C4-C5-C6 66°; C4-C5-C6-O7 29°; C5-C6-O8-H18 -177°; C4-C5-C9-O10 -121°; C5-C9-O11-H19 180°                                4.6
5          C3-C4-C5-C6 -49°; C4-C5-C6-O7 110°; C5-C6-O8-H18 177°; C4-C5-C9-O10 -5°; C5-C9-O11-H19 179°                                 8.0